Bond lengths and angles, calculated (isolated molecules, atoms numbered as in the SMILES, hydrogens last)

**CC(=O)Nc1ccc(OC2CC2)cc1**

bond	length (Å)
C1-C2	1.511
C2=O3	1.216
C2-N4	1.367
N4-C5	1.409
C5:C6	1.398
C6:C7	1.382
C7:C8	1.394
C8-O9	1.367
O9-C10	1.398
C10-C11	1.486
C11-C12	1.512
C8:C13	1.388
C13:C14	1.395
C14:C5	1.390
C12-C10	1.496

angle	value (degrees)
C1-C2-O3	121.8
C1-C2-N4	114.2
O3-C2-N4	124.0
C2-N4-C5	128.5
N4-C5-C6	117.2
N4-C5-C14	123.7
C6-C5-C14	119.1
C5-C6-C7	120.9
C6-C7-C8	119.9
C7-C8-O9	115.9
C7-C8-C13	119.6
O9-C8-C13	124.6
C8-O9-C10	116.3
O9-C10-C11	115.0

**C#C[C@@]1(P(C)C)O[C@@](O)(CN)C[C@H]1C(=O)O**

bond	length (Å)
C1#C2	1.206
C2-C3	1.466
C3-P4	1.883
P4-C5	1.833
P4-C6	1.836
C3-O7	1.421
O7-C8	1.443
C8-O9	1.380
C8-C10	1.524
C10-N11	1.462
C8-C12	1.518
C12-C13	1.525
C13-C14	1.509
C14=O15	1.204
C14-O16	1.344
C13-C3	1.577

angle	value (degrees)
C1-C2-C3	177.6
C2-C3-P4	107.4
C2-C3-O7	110.0
C2-C3-C13	113.5
P4-C3-O7	110.4
P4-C3-C13	109.6
O7-C3-C13	106.0
C3-P4-C5	98.4
C3-P4-C6	98.3
C5-P4-C6	99.0
C3-O7-C8	110.5
O7-C8-O9	108.0
O7-C8-C10	108.7
O7-C8-C12	104.0

**C#C[C@@]1(P(C)C)O[C@](O)(CN)C[C@@H]1C(=O)O**

bond	length (Å)
C1#C2	1.206
C2-C3	1.466
C3-P4	1.884
P4-C5	1.834
P4-C6	1.832
C3-O7	1.422
O7-C8	1.441
C8-O9	1.390
C8-C10	1.520
C10-N11	1.463
C8-C12	1.531
C12-C13	1.529
C13-C14	1.510
C14=O15	1.202
C14-O16	1.349
C13-C3	1.555

angle	value (degrees)
C1-C2-C3	177.3
C2-C3-P4	112.4
C2-C3-O7	111.9
C2-C3-C13	108.9
P4-C3-O7	104.2
P4-C3-C13	115.7
O7-C3-C13	103.4
C3-P4-C5	100.4
C3-P4-C6	98.4
C5-P4-C6	99.7
C3-O7-C8	109.6
O7-C8-O9	110.9
O7-C8-C10	105.8
O7-C8-C12	105.6